Calculated forces (eV/Å, ±0.009) and positions (Å), a distorted molecule. Atoms in the order of the SMILES, hydrogens last

OB(O)CBOc1ccccc1:

Energy above the relaxed shape: 4.848 eV

22
forces, positions
O -2.394 1.734 3.785 0.128 0.949 3.668
B 2.556 -1.138 2.244 0.100 0.757 2.356
O -3.766 1.557 -4.953 -0.900 1.281 1.775
C 0.063 -2.020 -6.068 1.303 -0.007 1.825
B -3.253 1.878 -1.544 1.047 -1.559 1.403
O 4.303 -5.508 9.120 0.199 -1.942 0.195
C -3.953 8.317 -12.453 -0.062 -1.038 -0.540
C 0.749 -1.513 3.499 -1.367 -0.581 -0.935
C -4.314 1.494 1.468 -1.689 0.290 -1.978
C 5.511 0.973 -3.367 -0.762 0.745 -2.800
C -9.466 -1.016 3.269 0.722 0.301 -2.640
C 5.966 -0.856 2.669 0.792 -0.649 -1.673
H 2.771 -1.661 -1.124 -0.722 1.468 3.995
H -0.057 0.105 1.442 -0.937 1.169 0.787
H -0.155 -0.601 2.101 1.567 0.471 0.765
H 1.605 0.541 1.537 2.153 -0.106 2.403
H 0.698 -1.620 0.752 1.038 -2.363 2.192
H -0.995 0.360 -0.336 -2.063 -0.978 -0.207
H 2.995 -1.985 -0.132 -2.813 0.825 -1.997
H -0.523 -0.269 1.396 -0.892 1.340 -3.743
H 3.573 1.165 -3.040 1.361 0.604 -3.313
H -1.914 0.067 -0.265 1.910 -0.987 -1.512